**Proton affinities, calculated (isolated molecules, 298.15 K, ±0.02 eV)**

CC(=O)c1cccc(CN)c1:

| ion formed | atom | proton affinity (eV) |
| --- | --- | --- |
| CC(=O)c1cccc(C[NH3+])c1 | N | 9.509 |
| CC(=[OH+])c1cccc(CN)c1 | O | 9.074 |

N#CCCOCC1CCC1:

| ion formed | atom | proton affinity (eV) |
| --- | --- | --- |
| [NH+]#CCCOCC1CCC1 | N | 8.403 |
| N#CCC[OH+]CC1CCC1 | O | 8.398 |

NCC1CC(S)CCC1CO:

| ion formed | atom | proton affinity (eV) |
| --- | --- | --- |
| [NH3+]CC1CC(S)CCC1CO | N | 9.934 |
| NCC1CC([SH2+])CCC1CO | S | 8.484 |

CS(=O)(=O)c1nccc(C(=O)O)n1:

| ion formed | atom | proton affinity (eV) |
| --- | --- | --- |
| CS(=O)(=O)c1nccc(C(=O)O)[nH+]1 | N | 8.965 |
| CS(=O)(=O)c1nc(C(=O)O)cc[nH+]1 | N | 8.859 |
| CS(=O)(=[OH+])c1nccc(C(=O)O)n1 | O | 8.484 |
| CS(=O)(=O)c1nccc(C(O)=[OH+])n1 | O | 8.244 |

C=CCOCC=COC(F)(F)F:

| ion formed | atom | proton affinity (eV) |
| --- | --- | --- |
| C=CC[OH+]CC=COC(F)(F)F | O | 8.646 |

CC(=O)Nc1ccc2ccc(S)nc2c1:

| ion formed | atom | proton affinity (eV) |
| --- | --- | --- |
| CC(=O)Nc1ccc2ccc(S)[nH+]c2c1 | N | 10.015 |
| CC(=[OH+])Nc1ccc2ccc(S)nc2c1 | O | 9.327 |
| CC(=O)Nc1ccc2ccc([SH2+])nc2c1 | S | 8.351 |